**Reaction enthalpies from bond strengths, computed (isolated molecules, 298.15 K, bond dissociation enthalpies in kJ/mol, machine-learned potential, ±2 kJ/mol)**

C=Cc1cc(C#N)no1 + hydrogen sulfide, S -> C=CS + N#Cc1ccon1: ΔH 45.1 kJ/mol
  broken: C-C in C=Cc1cc(C#N)no1 527.1, S-H in hydrogen sulfide, S 380.5
  formed: C-S in C=CS 360.7, C-H in N#Cc1ccon1 501.8

CC(=O)OC(C)CCN + ammonia, N -> CC(=O)OC(C)CN + methylamine, CN: ΔH 50.1 kJ/mol
  broken: C-C in CC(=O)OC(C)CCN 354.6, N-H in ammonia, N 448.6
  formed: C-N in CC(=O)OC(C)CN 365.3, C-H in methylamine, CN 387.8